Bonds broken and formed, calculated (gas phase, 298.15 K, bond dissociation enthalpies in kJ/mol, machine-learned potential, ±3 kJ/mol)

CC(C)(CS(N)(=O)=O)c1nn[nH]n1 + OO → CC(C)(O)CS(N)(=O)=O + Oc1nn[nH]n1: ΔH -246 kJ/mol
  broken: C-C in CC(C)(CS(N)(=O)=O)c1nn[nH]n1 451, O-O in OO 210
  formed: C-O in CC(C)(O)CS(N)(=O)=O 397, C-O in Oc1nn[nH]n1 510